**Conformers (calculated, isolated molecules, atoms numbered as in the SMILES, hydrogens last, machine-learned potential, ±0.4 kJ/mol)**

FC(F)(F)Oc1cc(S)no1:

conformer: shape, relative energy (kJ/mol)
1: F1-C2-O5-C6 -179°; C2-O5-C6-C7 0°; C7-C8-S9-H13 -179°, 0.00
2: F1-C2-O5-C6 -180°; C2-O5-C6-C7 179°; C7-C8-S9-H13 -180°, 5.54
3: F1-C2-O5-C6 179°; C2-O5-C6-C7 1°; C7-C8-S9-H13 1°, 5.68
4: F1-C2-O5-C6 -60°; C2-O5-C6-C7 178°; C7-C8-S9-H13 1°, 11.32

FC(F)(F)c1cc(Oc2ccccc2)on1:

1: F1-C2-C5-C6 -56°; C6-C7-O8-C9 1°; C7-O8-C9-C10 87°, 0.00
2: F1-C2-C5-C6 -120°; C6-C7-O8-C9 0°; C7-O8-C9-C10 -91°, 2.13
3: F1-C2-C5-C6 -51°; C6-C7-O8-C9 -124°; C7-O8-C9-C10 18°, 4.30

FC(F)c1cc(-c2ccco2)no1:

1: F1-C2-C4-C5 15°; C5-C6-C7-C8 -178°, 0.00
2: F1-C2-C4-C5 59°; C5-C6-C7-C8 180°, 1.85
3: F1-C2-C4-C5 107°; C5-C6-C7-C8 0°, 5.28

FC(F)c1cc(Cc2ccccc2)on1:

1: F1-C2-C4-C5 -60°; C5-C6-C7-C8 -1°; C6-C7-C8-C9 -87°, 0.00
2: F1-C2-C4-C5 57°; C5-C6-C7-C8 102°; C6-C7-C8-C9 -104°, 3.49
3: F1-C2-C4-C5 59°; C5-C6-C7-C8 -103°; C6-C7-C8-C9 94°, 3.57
4: F1-C2-C4-C5 60°; C5-C6-C7-C8 109°; C6-C7-C8-C9 -79°, 3.76
5: F1-C2-C4-C5 -61°; C5-C6-C7-C8 -111°; C6-C7-C8-C9 68°, 3.85

FCc1cc(-c2ccc(F)cc2)no1:

1: F1-C2-C3-C4 0°; C4-C5-C6-C7 -180°, 0.00
2: F1-C2-C3-C4 99°; C4-C5-C6-C7 18°, 0.65

FCc1cc(C(F)(F)F)on1:

1: F1-C2-C3-C4 -52°; C4-C5-C6-F7 122°, 0.00
2: F1-C2-C3-C4 0°; C4-C5-C6-F7 -120°, 2.44